Enthalpies of homolysis (computed, isolated molecules, 298.15 K, machine-learned potential, ±2 kJ/mol)

**Brc1ncno1**

{"bond": "C-H", "radicals_formed": "Brc1n[c]no1 + [H]", "enthalpy_of_homolysis_kj_per_mol": 498.3}
{"bond": "C-Br", "radicals_formed": "[Br] + [c]1ncno1", "enthalpy_of_homolysis_kj_per_mol": 350.9}

**C#CC#CN1CCCO1**

{"bond": "C-C", "radicals_formed": "[C]#C + [C]#CN1CCCO1", "enthalpy_of_homolysis_kj_per_mol": 597.7}
{"bond": "C-H", "radicals_formed": "[C]#CC#CN1CCCO1 + [H]", "enthalpy_of_homolysis_kj_per_mol": 500.1}
{"bond": "C-H", "radicals_formed": "C#CC#CN1C[CH]CO1 + [H]", "enthalpy_of_homolysis_kj_per_mol": 416.4}
{"bond": "C-H", "radicals_formed": "C#CC#CN1[CH]CCO1 + [H]", "enthalpy_of_homolysis_kj_per_mol": 401.0}
{"bond": "C-H", "radicals_formed": "C#CC#CN1CC[CH]O1 + [H]", "enthalpy_of_homolysis_kj_per_mol": 400.7}
{"bond": "C-N", "radicals_formed": "[C]#CC#C + C1C[N]OC1", "enthalpy_of_homolysis_kj_per_mol": 397.5}

**C#CC#Cc1ncns1**

{"bond": "C-C", "radicals_formed": "[C]#C + [C]#Cc1ncns1", "enthalpy_of_homolysis_kj_per_mol": 684.6}
{"bond": "C-C", "radicals_formed": "[C]#CC#C + [c]1ncns1", "enthalpy_of_homolysis_kj_per_mol": 574.9}
{"bond": "C-H", "radicals_formed": "[C]#CC#Cc1ncns1 + [H]", "enthalpy_of_homolysis_kj_per_mol": 551.5}
{"bond": "C-H", "radicals_formed": "C#CC#Cc1n[c]ns1 + [H]", "enthalpy_of_homolysis_kj_per_mol": 476.2}

**C#CC(O)C1CCCS1**

{"bond": "C-H", "radicals_formed": "[C]#CC(O)C1CCCS1 + [H]", "enthalpy_of_homolysis_kj_per_mol": 557.0}
{"bond": "C-C", "radicals_formed": "[C]#C + O[CH]C1CCCS1", "enthalpy_of_homolysis_kj_per_mol": 494.8}
{"bond": "O-H", "radicals_formed": "C#CC([O])C1CCCS1 + [H]", "enthalpy_of_homolysis_kj_per_mol": 455.2}
{"bond": "C-H", "radicals_formed": "C#CC(O)C1C[CH]CS1 + [H]", "enthalpy_of_homolysis_kj_per_mol": 417.6}
{"bond": "C-H", "radicals_formed": "C#CC(O)C1[CH]CCS1 + [H]", "enthalpy_of_homolysis_kj_per_mol": 414.4}
{"bond": "C-H", "radicals_formed": "C#CC(O)C1CC[CH]S1 + [H]", "enthalpy_of_homolysis_kj_per_mol": 387.8}
{"bond": "C-H", "radicals_formed": "C#CC(O)[C]1CCCS1 + [H]", "enthalpy_of_homolysis_kj_per_mol": 387.5}
{"bond": "C-H", "radicals_formed": "C#C[C](O)C1CCCS1 + [H]", "enthalpy_of_homolysis_kj_per_mol": 349.8}
{"bond": "C-O", "radicals_formed": "C#C[CH]C1CCCS1 + [OH]", "enthalpy_of_homolysis_kj_per_mol": 349.7}
{"bond": "C-C", "radicals_formed": "C#C[CH]O + [CH]1CCCS1", "enthalpy_of_homolysis_kj_per_mol": 286.2}

**C#CC1(C)CCCCN1**

{"bond": "C-H", "radicals_formed": "[C]#CC1(C)CCCCN1 + [H]", "enthalpy_of_homolysis_kj_per_mol": 536.1}
{"bond": "C-C", "radicals_formed": "[C]#C + C[C]1CCCCN1", "enthalpy_of_homolysis_kj_per_mol": 473.0}
{"bond": "C-H", "radicals_formed": "C#CC1([CH2])CCCCN1 + [H]", "enthalpy_of_homolysis_kj_per_mol": 424.5}
{"bond": "C-H", "radicals_formed": "C#CC1(C)[CH]CCCN1 + [H]", "enthalpy_of_homolysis_kj_per_mol": 412.1}
{"bond": "C-H", "radicals_formed": "C#CC1(C)CC[CH]CN1 + [H]", "enthalpy_of_homolysis_kj_per_mol": 404.0}
{"bond": "C-H", "radicals_formed": "C#CC1(C)C[CH]CCN1 + [H]", "enthalpy_of_homolysis_kj_per_mol": 400.5}
{"bond": "N-H", "radicals_formed": "C#CC1(C)CCCC[N]1 + [H]", "enthalpy_of_homolysis_kj_per_mol": 389.9}
{"bond": "C-H", "radicals_formed": "C#CC1(C)CCC[CH]N1 + [H]", "enthalpy_of_homolysis_kj_per_mol": 373.9}
{"bond": "C-C", "radicals_formed": "C#C[C]1CCCCN1 + [CH3]", "enthalpy_of_homolysis_kj_per_mol": 291.3}

**C#CC1(CC)CCCN1**

{"bond": "C-H", "radicals_formed": "[C]#CC1(CC)CCCN1 + [H]", "enthalpy_of_homolysis_kj_per_mol": 550.3}
{"bond": "C-C", "radicals_formed": "[C]#C + CC[C]1CCCN1", "enthalpy_of_homolysis_kj_per_mol": 487.2}
{"bond": "C-H", "radicals_formed": "C#CC1(C[CH2])CCCN1 + [H]", "enthalpy_of_homolysis_kj_per_mol": 424.4}
{"bond": "C-H", "radicals_formed": "C#CC1([CH]C)CCCN1 + [H]", "enthalpy_of_homolysis_kj_per_mol": 417.8}
{"bond": "C-H", "radicals_formed": "C#CC1(CC)[CH]CCN1 + [H]", "enthalpy_of_homolysis_kj_per_mol": 411.6}
{"bond": "C-H", "radicals_formed": "C#CC1(CC)C[CH]CN1 + [H]", "enthalpy_of_homolysis_kj_per_mol": 407.8}
{"bond": "N-H", "radicals_formed": "C#CC1(CC)CCC[N]1 + [H]", "enthalpy_of_homolysis_kj_per_mol": 394.6}
{"bond": "C-H", "radicals_formed": "C#CC1(CC)CC[CH]N1 + [H]", "enthalpy_of_homolysis_kj_per_mol": 382.4}
{"bond": "C-C", "radicals_formed": "C#CC1([CH2])CCCN1 + [CH3]", "enthalpy_of_homolysis_kj_per_mol": 379.9}
{"bond": "C-C", "radicals_formed": "C#C[C]1CCCN1 + [CH2]C", "enthalpy_of_homolysis_kj_per_mol": 293.7}